Computed positions (Å), relaxed molecules. Atoms in the order of the SMILES, hydrogens last

atom x y z
N1 3.514 -0.746 -0.154
C2 2.470 -1.386 -0.720
O3 2.493 -1.844 -1.847
C4 1.210 -1.553 0.141
O5 0.287 -2.321 -0.566
C6 0.659 -0.213 0.530
C7 -0.514 0.256 0.105
C8 -0.970 1.597 0.541
O9 -0.306 2.335 1.243
C10 -2.333 2.034 0.107
C11 -3.462 1.100 0.218
O12 -2.885 1.397 -1.045
H13 4.324 -0.564 -0.717
H14 3.434 -0.298 0.739
H15 1.511 -2.081 1.056
H16 0.706 -2.494 -1.423
H17 1.249 0.407 1.199
H18 -1.138 -0.325 -0.559
H19 -2.514 3.097 0.190
H20 -4.451 1.504 0.384
H21 -3.281 0.095 0.580

SMILES: NC(=O)[C@H](O)/C=C/C(=O)[C@@H]1CO1


atom x y z
O1 -0.820 1.125 1.208
C2 0.030 0.034 0.906
C3 1.421 0.522 0.610
C4 1.973 0.461 -0.592
F5 3.203 0.947 -0.816
C6 -0.536 -0.813 -0.208
C7 -1.958 -0.800 -0.524
O8 -1.016 -0.077 -1.336
H9 -0.863 1.664 0.411
H10 0.052 -0.574 1.812
H11 1.964 0.993 1.418
H12 1.524 0.049 -1.484
H13 0.040 -1.696 -0.462
H14 -2.398 -1.661 -1.009
H15 -2.616 -0.175 0.063

SMILES: O[C@H](/C=C/F)[C@H]1CO1


atom x y z
C1 0.804 -0.311 -3.457
S2 -0.416 0.391 -2.416
O3 -1.710 0.234 -2.991
O4 -0.005 1.691 -1.994
O5 -0.252 -0.622 -1.207
C6 -1.168 -0.417 -0.100
C7 -0.393 -0.143 1.153
C8 0.512 0.913 1.224
C9 1.187 1.129 2.416
N10 1.019 0.385 3.515
C11 0.148 -0.620 3.435
C12 -0.573 -0.925 2.285
H13 0.506 -1.324 -3.710
H14 1.756 -0.293 -2.937
H15 0.838 0.314 -4.345
H16 -1.839 0.411 -0.333
H17 -1.756 -1.326 -0.011
H18 0.684 1.550 0.367
H19 1.896 1.942 2.499
H20 0.023 -1.215 4.330
H21 -1.260 -1.762 2.279

SMILES: CS(=O)(=O)OCc1ccncc1